## Reaction enthalpies from bond strengths (computed, isolated molecules, 298.15 K, bond dissociation enthalpies in kcal/mol, ±0.5 kcal/mol)

COC(=O)C1C=CCOO1 + O → CO + O=C(O)C1C=CCOO1
Broken: C-O in COC(=O)C1C=CCOO1 88.3, O-H in O 118.6
Formed: C-O in CO 91.8, O-H in O=C(O)C1C=CCOO1 111.1
ΔH = 206.9 - 202.9 = 4.0 kcal/mol